Effects of one substituent, calculated (isolated molecules, 298.15 K, ±0.5 kcal/mol):

Bond dissociation enthalpy:

| substituent | molecule | product | bond dissociation enthalpy (kcal/mol) |
| --- | --- | --- | --- |
| ethynyl | C#CCCCC#N | C#C[CH2] + [CH2]CC#N | 80.3 |
| dimethylamino | CN(C)CCCC#N | [CH2]N(C)C + [CH2]CC#N | 83.5 |
| cyano | N#CCCCC#N | [CH2]C#N + [CH2]CC#N | 84.0 |
| formyl | N#CCCCC=O | [CH2]CC#N + [CH2]C=O | 84.9 |
| carboxy | N#CCCCC(=O)O | [CH2]CC#N + [CH2]C(=O)O | 88.1 |
| isopropyl | CC(C)CCCC#N | [CH2]C(C)C + [CH2]CC#N | 90.6 |
| ethyl | CCCCCC#N | [CH2]CC + [CH2]CC#N | 90.7 |
| hydroxymethyl | N#CCCCCO | [CH2]CC#N + [CH2]CO | 91.4 |
| benzyl | N#CCCCCc1ccccc1 | [CH2]CC#N + [CH2]Cc1ccccc1 | 91.6 |
| aminomethyl | N#CCCCCN | [CH2]CC#N + [CH2]CN | 91.6 |
| 2-oxopropyl | CC(=O)CCCCC#N | [CH2]CC(C)=O + [CH2]CC#N | 91.7 |
| fluoro | N#CCCCF | [CH2]CC#N + [CH2]F | 93.3 |

Deprotonation enthalpy:

| substituent | molecule | product | deprotonation enthalpy (kcal/mol) |
| --- | --- | --- | --- |
| cyano | CS(=O)(=O)C1CCC=C1C#N | CS(=O)(=O)[C-]1CCC=C1C#N | 353.9 |
| trifluoromethyl | CS(=O)(=O)C1CCC=C1C(F)(F)F | CS(=O)(=O)[C-]1CCC=C1C(F)(F)F | 356.0 |
| fluoromethyl | CS(=O)(=O)C1CCC=C1CF | CS(=O)(=O)[C-]1CCC=C1CF | 357.8 |
| formyl | CS(=O)(=O)C1CCC=C1C=O | CS(=O)(=O)[C-]1CCC=C1C=O | 358.6 |
| 4-aminophenyl | CS(=O)(=O)C1CCC=C1c1ccc(N)cc1 | CS(=O)(=O)[C-]1CCC=C1c1ccc(N)cc1 | 361.4 |
| H | CS(=O)(=O)C1C=CCC1 | CS(=O)(=O)[C-]1C=CCC1 | 363.0 |